Molecules in contact (calculated, gas phase, best geometry found, against the relaxed molecules far apart, ±0.004 eV):

{"pair": "CSCP with ethylene oxide (C1CO1)", "interaction_energy_ev": -0.165, "closest_contact": "H···O 2.53 Å"}
{"pair": "SC1=CCC1 with thiophene (c1ccsc1)", "interaction_energy_ev": -0.195, "closest_contact": "H···H 2.81 Å"}